Conformers (computed, isolated molecules, atoms numbered as in the SMILES, hydrogens last, ±0.1 kcal/mol)

NNC(F)(F)c1ccsn1

conformer  shape                                                   relative energy (kcal/mol)
1          H11-N1-N2-C3 -82°; N1-N2-C3-F4 -45°; N2-C3-C6-C7 -143°  0.00
2          H11-N1-N2-C3 -85°; N1-N2-C3-F4 -171°; N2-C3-C6-C7 97°   2.39
3          H11-N1-N2-C3 -78°; N1-N2-C3-F4 68°; N2-C3-C6-C7 154°    2.65
4          H11-N1-N2-C3 -93°; N1-N2-C3-F4 -71°; N2-C3-C6-C7 -152°  2.67

15
NNC(F)(F)c1ccsn1 conformer 1, 0.00 kcal/mol
N 1.4021 2.3788 -1.1575
N 0.5889 1.2205 -1.0955
C 0.3610 0.6981 0.1833
F 1.5116 0.6433 0.9484
F -0.4515 1.5289 0.8881
C -0.2409 -0.6779 0.1228
C -1.2215 -1.1693 1.0150
C -1.5253 -2.4644 0.6906
S -0.5972 -2.9364 -0.6495
N 0.1841 -1.5057 -0.8109
H 0.8137 3.1745 -0.9562
H 2.1270 2.3355 -0.4498
H 0.9374 0.5034 -1.7143
H -1.6603 -0.6029 1.8185
H -2.2292 -3.1262 1.1669

15
NNC(F)(F)c1ccsn1 conformer 2, 2.39 kcal/mol
N -2.1946 -0.2692 -1.0655
N -1.8183 -0.2706 0.3033
C -0.5673 -0.8759 0.5795
F -0.4686 -0.9772 1.9255
F -0.4983 -2.1572 0.1004
C 0.6009 -0.0884 0.0450
C 1.3634 0.8143 0.8246
C 2.3229 1.3977 0.0428
S 2.1920 0.7966 -1.5391
N 0.9255 -0.1984 -1.2278
H -1.7687 0.5380 -1.4980
H -1.8301 -1.0928 -1.5321
H -2.5355 -0.7402 0.8405
H 1.2077 1.0026 1.8733
H 3.0689 2.1207 0.3276

15
NNC(F)(F)c1ccsn1 conformer 3, 2.65 kcal/mol
N -1.5799 1.7130 -0.7726
N -1.9988 0.3993 -0.4489
C -1.1317 -0.3185 0.4147
F -1.1672 0.2537 1.6460
F -1.6415 -1.5683 0.5356
C 0.3216 -0.4365 0.0077
C 1.4057 -0.6280 0.8978
C 2.5685 -0.7498 0.1864
S 2.2248 -0.6136 -1.4708
N 0.6103 -0.4026 -1.2789
H -1.7880 2.3035 0.0190
H -0.5830 1.7453 -0.9602
H -2.1281 -0.1229 -1.3037
H 1.3194 -0.6691 1.9706
H 3.5679 -0.9053 0.5575

15
NNC(F)(F)c1ccsn1 conformer 4, 2.67 kcal/mol
N 0.7400 -0.4813 -2.0918
N 1.6960 -0.2003 -1.0783
C 1.1071 0.5923 -0.0571
F 0.8909 1.8424 -0.5148
F 2.0300 0.6823 0.9363
C -0.1818 0.0713 0.5361
C -1.2032 0.8675 1.1059
C -2.1967 0.0621 1.5922
S -1.7895 -1.5608 1.3052
N -0.3606 -1.2350 0.5681
H 0.2773 -1.3638 -1.9114
H 1.2332 -0.5287 -2.9699
H 2.0627 -1.0397 -0.6457
H -1.1937 1.9435 1.1412
H -3.1116 0.3481 2.0839

Cc1ccc([C@@H](C=O)/C=C\Br)cc1

conformer  shape                                                 relative energy (kcal/mol)
1          C4-C5-C6-C7 123°; C5-C6-C7-O8 113°; C5-C6-C9-C10 90°  0.00
2          C4-C5-C6-C7 -53°; C5-C6-C7-O8 116°; C5-C6-C9-C10 93°  0.03
3          C4-C5-C6-C7 117°; C5-C6-C7-O8 115°; C5-C6-C9-C10 85°  0.05
4          C4-C5-C6-C7 -71°; C5-C6-C7-O8 119°; C5-C6-C9-C10 80°  0.13

N#C/C=C\C=N/Br

conformer  shape              relative energy (kcal/mol)
1          C3-C4-C5-N6 -180°  0.00
2          C3-C4-C5-N6 81°    5.55

10
N#C/C=C\C=N/Br conformer 1, 0.00 kcal/mol
N 2.5407 -1.6354 0.3801
C 1.5578 -1.1363 0.7369
C 0.3470 -0.5265 1.1907
C -0.4646 0.1769 0.3828
C -0.1779 0.3768 -1.0289
N -0.8386 1.0184 -1.9199
Br -2.4365 1.8486 -1.3400
H 0.1076 -0.6598 2.2353
H -1.3657 0.6130 0.7871
H 0.7302 -0.0756 -1.4242

10
N#C/C=C\C=N/Br conformer 2, 5.55 kcal/mol
N 2.3783 1.0301 0.9278
C 1.2888 1.1179 0.5450
C -0.0541 1.2530 0.0730
C -0.7269 0.2393 -0.4811
C -0.1595 -1.1066 -0.7025
N -0.0258 -2.0774 0.1130
Br -0.6279 -1.7395 1.8730
H -0.5137 2.2228 0.1922
H -1.7381 0.4060 -0.8304
H 0.1789 -1.3455 -1.7100

N#C/C=C\C=N\Br

conformer  shape             relative energy (kcal/mol)
1          C3-C4-C5-N6 180°  0.00
2          C3-C4-C5-N6 23°   4.70

10
N#C/C=C\C=N\Br conformer 1, 0.00 kcal/mol
N -1.4331 1.8293 -1.7532
C -1.3853 0.8189 -1.1884
C -1.3332 -0.4297 -0.4945
C -0.2859 -0.7907 0.2661
C 0.8884 0.0475 0.4545
N 1.8131 -0.4126 1.2128
Br 3.2783 0.7496 1.3846
H -2.1870 -1.0803 -0.6097
H -0.2903 -1.7448 0.7730
H 0.9350 1.0128 -0.0452

10
N#C/C=C\C=N\Br conformer 2, 4.70 kcal/mol
N -1.6537 0.2338 -2.3053
C -1.3497 -0.2445 -1.2947
C -1.0616 -0.9309 -0.0762
C -0.0292 -0.6680 0.7408
C 0.9799 0.3791 0.5591
N 0.6998 1.3997 -0.1580
Br 2.1187 2.6201 -0.3043
H -1.7373 -1.7384 0.1664
H 0.0980 -1.2983 1.6101
H 1.9352 0.2474 1.0621

C#C[C@@H]1O[C@@H]1c1cccs1

conformer  shape             relative energy (kcal/mol)
1          O4-C5-C6-C7 -13°  0.00
2          O4-C5-C6-C7 164°  0.05

16
C#C[C@@H]1O[C@@H]1c1cccs1 conformer 1, 0.00 kcal/mol
C 1.5163 -0.1711 -2.5120
C 0.3924 -0.4628 -2.1907
C -0.9448 -0.8448 -1.8174
O -1.8402 0.2045 -1.4272
C -1.4243 -0.7138 -0.4228
C -0.5765 -0.1718 0.6527
C 0.0693 1.0322 0.6938
C 0.8249 1.2020 1.8852
C 0.7371 0.1246 2.7195
S -0.2670 -1.0980 2.0678
H 2.5060 0.0944 -2.7899
H -1.4018 -1.6052 -2.4387
H -2.1926 -1.4147 -0.1133
H -0.0059 1.7575 -0.1008
H 1.4045 2.0827 2.1136
H 1.2025 -0.0157 3.6801

16
C#C[C@@H]1O[C@@H]1c1cccs1 conformer 2, 0.05 kcal/mol
C -2.0351 -1.0703 2.1662
C -1.1066 -0.3031 2.1474
C 0.0199 0.5929 2.1648
O -0.1320 1.8618 1.5138
C 0.7793 0.9284 0.9403
C 0.4571 0.4047 -0.3965
C 1.3127 -0.2475 -1.2441
C 0.6916 -0.6244 -2.4635
C -0.6174 -0.2360 -2.5146
S -1.1029 0.5779 -1.0914
H -2.8595 -1.7393 2.1680
H 0.5500 0.6474 3.1081
H 1.8255 1.1782 1.0829
H 2.3463 -0.4439 -1.0008
H 1.1915 -1.1479 -3.2630
H -1.3206 -0.3789 -3.3175

C#C[C@@H]1O[C@H]1c1cccs1

conformer  shape              relative energy (kcal/mol)
1          O4-C5-C6-C7 -160°  0.00
2          O4-C5-C6-C7 10°    0.46

16
C#C[C@@H]1O[C@H]1c1cccs1 conformer 1, 0.00 kcal/mol
C 1.7293 0.8227 3.7579
C 1.1719 0.9436 2.6964
C 0.5262 1.0826 1.4158
O -0.9017 1.2118 1.4207
C -0.3428 0.0133 0.8864
C -0.5111 -0.2110 -0.5575
C -0.4119 -1.3975 -1.2311
C -0.5875 -1.2451 -2.6329
C -0.8202 0.0531 -2.9859
S -0.8374 1.0942 -1.6269
H 2.2134 0.7199 4.6971
H 1.0248 1.7219 0.6973
H -0.4739 -0.8628 1.5116
H -0.2195 -2.3391 -0.7392
H -0.5525 -2.0581 -3.3408
H -1.0070 0.4505 -3.9689

16
C#C[C@@H]1O[C@H]1c1cccs1 conformer 2, 0.46 kcal/mol
C 0.0388 4.1899 -0.6123
C -0.2137 3.0455 -0.3324
C -0.5233 1.6729 -0.0216
O -0.4236 1.2834 1.3539
C 0.5212 0.7369 0.4408
C 0.3994 -0.7110 0.1871
C -0.6195 -1.5376 0.5720
C -0.4339 -2.8737 0.1234
C 0.7198 -3.0302 -0.5895
S 1.5878 -1.5600 -0.7180
H 0.2600 5.2010 -0.8491
H -1.3716 1.2444 -0.5409
H 1.5237 1.1374 0.5408
H -1.4525 -1.1924 1.1646
H -1.1203 -3.6810 0.3252
H 1.1077 -3.9256 -1.0440